# Enthalpies of homolysis, computed (gas phase, 298.15 K, some bonds left out, machine-learned potential, ±0.02 eV)

## OC1CCCC(Br)O1

bond: radicals formed | enthalpy of homolysis (eV)
- C-Br: OC1CCC[CH]O1 + [Br] (bromine atom) | 3.062
- C-H: O[C]1CCCC(Br)O1 + [H] (hydrogen atom) | 4.129
- C-H: OC1CCC[C](Br)O1 + [H] (hydrogen atom) | 4.238
- C-H: OC1C[CH]CC(Br)O1 + [H] (hydrogen atom) | 4.326
- C-O: [OH] (hydroxyl radical) + BrC1CCC[CH]O1 | 4.343
- C-H: OC1[CH]CCC(Br)O1 + [H] (hydrogen atom) | 4.404
- O-H: [O]C1CCCC(Br)O1 + [H] (hydrogen atom) | 4.585

## CC(C)(C)C1CCN(Br)C1

- Br-N: CC(C)(C)C1CC[N]C1 + [Br] (bromine atom) | 1.989
- C-C: C[C](C)C (tert-butyl radical) + BrN1C[CH]CC1 | 3.635
- C-C: [CH3] (methyl radical) + C[C](C)C1CCN(Br)C1 | 3.757
- C-H: CC(C)(C)[C]1CCN(Br)C1 + [H] (hydrogen atom) | 4.144
- C-H: CC(C)(C)C1[CH]CN(Br)C1 + [H] (hydrogen atom) | 4.234
- C-H: [CH2]C(C)(C)C1CCN(Br)C1 + [H] (hydrogen atom) | 4.402

## O=C(CCCl)OCC1CCC1

- C-Cl: [CH2]CC(=O)OCC1CCC1 + [Cl] (chlorine atom) | 3.660
- C-C: [CH2]C(=O)OCC1CCC1 + [CH2]Cl | 3.672
- C-O: [O]C(=O)CCCl + [CH2]C1CCC1 | 3.911
- C-C: [CH2]OC(=O)CCCl + [CH]1CCC1 | 3.940
- C-C: O=[C]OCC1CCC1 + [CH2]CCl | 4.009
- C-H: O=C([CH]CCl)OCC1CCC1 + [H] (hydrogen atom) | 4.127
- C-H: O=C(CCCl)O[CH]C1CCC1 + [H] (hydrogen atom) | 4.201
- C-H: O=C(C[CH]Cl)OCC1CCC1 + [H] (hydrogen atom) | 4.253
- C-H: O=C(CCCl)OC[C]1CCC1 + [H] (hydrogen atom) | 4.301
- C-H: O=C(CCCl)OCC1C[CH]C1 + [H] (hydrogen atom) | 4.335
- C-O: O=[C]CCCl + [O]CC1CCC1 | 4.345
- C-H: O=C(CCCl)OCC1[CH]CC1 + [H] (hydrogen atom) | 4.360

## [N-]=[N+]=NC(=O)C1CCCC(CN)C1

- C-N: [N]=[N+]=[N-] + NCC1CCCC([C]=O)C1 | 3.405
- C-C: [N-]=[N+]=NC(=O)C1C[CH]CCC1 + [CH2]N | 3.544
- C-N: [CH2]C1CCCC(C(=O)N=[N+]=[N-])C1 + [NH2] (amino radical) | 3.729
- C-H: [N-]=[N+]=NC(=O)[C]1CCCC(CN)C1 + [H] (hydrogen atom) | 3.887
- C-C: [N-]=[N+]=N[C]=O + NCC1C[CH]CCC1 | 3.891
- C-H: [N-]=[N+]=NC(=O)C1CCCC([CH]N)C1 + [H] (hydrogen atom) | 4.001
- C-H: [N-]=[N+]=NC(=O)C1CCC[C](CN)C1 + [H] (hydrogen atom) | 4.263
- C-H: [N-]=[N+]=NC(=O)C1C[CH]CC(CN)C1 + [H] (hydrogen atom) | 4.288
- N-H: [N-]=[N+]=NC(=O)C1CCCC(C[NH])C1 + [H] (hydrogen atom) | 4.298
- C-H: [N-]=[N+]=NC(=O)C1CC[CH]C(CN)C1 + [H] (hydrogen atom) | 4.315
- C-H: [N-]=[N+]=NC(=O)C1[CH]CCC(CN)C1 + [H] (hydrogen atom) | 4.320
- C-H: [N-]=[N+]=NC(=O)C1[CH]C(CN)CCC1 + [H] (hydrogen atom) | 4.327

## NCNC(=O)CF

- C-N: [NH2] (amino radical) + [CH2]NC(=O)CF | 3.597
- C-C: NCN[C]=O + [CH2]F | 3.866
- C-H: N[CH]NC(=O)CF + [H] (hydrogen atom) | 3.964
- C-H: NCNC(=O)[CH]F + [H] (hydrogen atom) | 4.136
- C-N: [CH2]N + [NH]C(=O)CF | 4.189
- C-N: [NH]CN + O=[C]CF | 4.356
- N-H: [NH]CNC(=O)CF + [H] (hydrogen atom) | 4.431
- C-F: [CH2]C(=O)NCN + [F] (fluorine atom) | 4.706
- N-H: NC[N]C(=O)CF + [H] (hydrogen atom) | 4.862

## COC1CCCC(SC)C1

- C-S: COC1C[CH]CCC1 + C[S] | 3.145
- C-S: COC1CCCC([S])C1 + [CH3] (methyl radical) | 3.188
- C-O: [CH3] (methyl radical) + CSC1CCCC([O])C1 | 3.597
- C-O: C[O] (methoxy radical) + CSC1C[CH]CCC1 | 3.751
- C-H: COC1CCC[C](SC)C1 + [H] (hydrogen atom) | 4.006
- C-H: [CH2]SC1CCCC(OC)C1 + [H] (hydrogen atom) | 4.045
- C-H: CO[C]1CCCC(SC)C1 + [H] (hydrogen atom) | 4.127
- C-H: [CH2]OC1CCCC(SC)C1 + [H] (hydrogen atom) | 4.132
- C-H: COC1CC[CH]C(SC)C1 + [H] (hydrogen atom) | 4.269
- C-H: COC1C[CH]CC(SC)C1 + [H] (hydrogen atom) | 4.294
- C-H: COC1[CH]C(SC)CCC1 + [H] (hydrogen atom) | 4.306
- C-H: COC1[CH]CCC(SC)C1 + [H] (hydrogen atom) | 4.316

## CCC1CCCCC1CC

- C-C: [CH2]C (ethyl radical) + CCC1[CH]CCCC1 | 3.719
- C-C: [CH3] (methyl radical) + [CH2]C1CCCCC1CC | 3.825
- C-H: CC[C]1CCCCC1CC + [H] (hydrogen atom) | 4.200
- C-H: C[CH]C1CCCCC1CC + [H] (hydrogen atom) | 4.228
- C-H: CCC1[CH]CCCC1CC + [H] (hydrogen atom) | 4.283
- C-H: CCC1C[CH]CCC1CC + [H] (hydrogen atom) | 4.301
- C-H: [CH2]CC1CCCCC1CC + [H] (hydrogen atom) | 4.376

## C=CC(C=O)OC=Cc1ccco1

- C-O: C=C[CH]C=O + [O]C=Cc1ccco1 | 1.380
- C-C: C=C[CH]OC=Cc1ccco1 + [CH]=O (formyl radical) | 2.781
- C-H: C=C[C](C=O)OC=Cc1ccco1 + [H] (hydrogen atom) | 3.272
- C-C: [CH]=C (vinyl radical) + O=C[CH]OC=Cc1ccco1 | 3.713
- C-H: C=CC([C]=O)OC=Cc1ccco1 + [H] (hydrogen atom) | 3.892
- C-O: C=CC([O])C=O + [CH]=Cc1ccco1 | 4.392
- C-H: C=CC(C=O)OC=[C]c1ccco1 + [H] (hydrogen atom) | 4.444
- C-H: C=[C]C(C=O)OC=Cc1ccco1 + [H] (hydrogen atom) | 4.758
- C-H: C=CC(C=O)O[C]=Cc1ccco1 + [H] (hydrogen atom) | 4.763
- C-H: [CH]=CC(C=O)OC=Cc1ccco1 + [H] (hydrogen atom) | 4.861
- C-H: C=CC(C=O)OC=Cc1cc[c]o1 + [H] (hydrogen atom) | 5.177
- C-H: C=CC(C=O)OC=Cc1[c]cco1 + [H] (hydrogen atom) | 5.188
- C-H: C=CC(C=O)OC=Cc1c[c]co1 + [H] (hydrogen atom) | 5.195
- C-C: [CH]=COC(C=C)C=O + [c]1ccco1 | 5.487